Geometry (calculated, gas phase, Å, at the energy minimum):

22
C7H11NO3
H 2.08 1.18 -1.25
H 1.13 1.93 -2.54
C 0.01 0.80 0.55
C 0.61 -1.60 -0.04
H -0.94 1.74 -1.13
C -0.49 -0.62 0.34
C 0.06 1.70 -0.67
C -0.93 1.33 1.62
C 1.08 1.24 -1.70
N 0.31 -2.46 -1.04
O 1.68 -1.61 0.54
H 1.00 0.75 1.01
H 0.84 0.26 -2.10
H -0.25 -1.32 2.38
H 0.28 2.71 -0.34
O -1.53 0.29 2.25
H 1.00 -3.13 -1.32
H -1.87 -1.65 1.72
C -1.04 -0.95 1.73
H -0.56 -2.42 -1.53
O -1.16 2.47 1.90
H -1.29 -0.63 -0.39
SMILES: CC[C@H]1C(=O)OC[C@@H]1C(N)=O

18
C5H11BrS
H -2.22 2.91 0.62
C 0.93 0.07 -0.08
H -0.23 -2.78 -1.73
H 0.94 -2.72 -0.41
C 0.07 -2.22 -0.85
H 1.11 -0.75 -2.04
C -1.26 2.41 0.63
H -0.77 2.56 -0.32
Br 2.74 -0.54 0.41
H -0.65 2.84 1.43
H 1.10 1.08 -0.43
H -0.75 -2.27 -0.13
C 0.11 0.07 1.19
C 0.39 -0.78 -1.22
S -1.58 0.67 0.95
H -0.52 -0.29 -1.57
H 0.59 0.68 1.95
H 0.01 -0.94 1.59
SMILES: CC[C@H](Br)CSC

22
C6H13NS2
H -2.60 1.39 1.37
H 1.64 -2.57 -1.14
C 0.12 1.19 -2.21
H -1.91 -0.06 2.12
S -1.12 2.26 -1.47
H 0.09 0.19 -1.78
H 0.77 -3.74 -0.12
N -0.59 1.08 0.99
H -0.11 1.13 -3.27
H -2.28 -0.05 0.39
H 1.41 0.64 0.66
H -1.09 3.07 0.73
C 0.40 -1.14 1.13
C -1.92 0.56 1.22
H 1.11 1.62 -2.09
H 0.54 2.62 0.22
H 2.53 -3.82 -0.25
C -0.50 2.30 0.24
H -0.53 -1.65 1.36
C 1.68 -3.15 -0.22
S 1.89 -2.07 1.21
C 0.46 0.19 0.90
SMILES: CS/C=C/N(C)CSC

22
C6H13NS2
H 2.93 -0.73 0.87
H 1.36 0.32 -1.44
H -2.54 3.44 1.15
C -1.59 3.07 0.79
C -0.29 1.43 -0.92
H -1.01 2.68 1.63
C -1.42 -1.39 -0.50
H 0.28 2.31 -1.19
H -1.54 -1.22 0.56
H 0.57 -3.00 -1.25
S -1.94 1.76 -0.40
H 2.34 -1.10 2.50
S 1.30 -2.51 0.92
C 0.91 -2.06 -0.80
N -0.09 -1.05 -0.98
C 2.05 -0.96 1.46
H 1.33 -0.15 1.40
C 0.33 0.25 -1.09
H -2.16 -0.80 -1.04
H -1.59 -2.45 -0.71
H -1.04 3.88 0.31
H 1.82 -1.75 -1.29
SMILES: CS/C=C\N(C)CSC

23
C8H8N2O5
H 0.94 2.95 -2.82
H 0.11 2.12 -4.13
C -1.53 -2.18 -0.29
C 0.95 2.06 -3.45
N -0.21 0.16 0.09
C 0.83 0.86 -2.57
C -1.34 -1.34 -1.39
H 0.29 1.13 4.53
H -1.69 -1.60 -2.38
H -2.20 -3.76 0.41
C -0.45 -0.72 1.05
O -2.18 -3.33 -0.45
H 1.54 2.11 3.71
H 1.86 0.41 4.13
O -0.07 -1.17 3.37
C 0.04 -0.41 2.44
O 1.69 0.10 -2.27
H 1.89 2.01 -3.99
N -1.09 -1.88 0.93
C -0.66 -0.18 -1.11
C 1.11 1.13 3.81
O 0.61 0.79 2.51
O -0.47 0.74 -2.12
SMILES: COC(=O)c1nc(O)cc(OC(C)=O)n1

24
C10H12OS
C -2.49 1.66 0.27
H -0.74 1.84 1.48
C 0.19 0.42 -0.67
H -1.21 3.29 0.63
H 2.23 0.56 -0.21
C 3.00 -2.05 -0.31
H 0.81 2.44 -0.44
H -0.64 -0.24 -0.92
H -3.41 2.70 1.92
C -3.44 1.72 1.44
H -0.54 2.21 -1.55
H -3.13 0.99 2.19
H 3.87 -1.44 -0.10
C -0.11 1.88 -0.60
C 1.41 -0.10 -0.45
C 1.75 -1.51 -0.50
C -1.10 2.21 0.51
H -4.45 1.50 1.11
C 3.02 -3.47 -0.41
H 3.91 -4.07 -0.30
H 1.51 -5.01 -0.82
O -2.83 1.20 -0.80
C 1.79 -3.98 -0.68
S 0.60 -2.75 -0.81
SMILES: CC(=O)CC/C=C/c1cccs1